## Bond dissociation enthalpy by substituent, computed (gas phase, 298.15 K, from a machine-learned potential, ±0.4 kcal/mol)

substituent: molecule | product | bond dissociation enthalpy (kcal/mol)
- fluoro: FCOCBr | [O]CF + [CH2]Br | 83.9
- acetoxy: CC(=O)OCOCBr | CC(=O)OC[O] + [CH2]Br | 84.7
- carbamoyl: NC(=O)COCBr | NC(=O)C[O] + [CH2]Br | 85.8
- chloro: ClCOCBr | [O]CCl + [CH2]Br | 85.9
- bromo: BrCOCBr | [CH2]Br + [O]CBr | 86.0
- methoxy: COCOCBr | COC[O] + [CH2]Br | 86.0
- methylthio: CSCOCBr | CSC[O] + [CH2]Br | 86.2
- trifluoromethyl: FC(F)(F)COCBr | [O]CC(F)(F)F + [CH2]Br | 86.7
- nitro: O=[N+]([O-])COCBr | [O]C[N+](=O)[O-] + [CH2]Br | 86.8
- formyl: O=CCOCBr | [O]CC=O + [CH2]Br | 86.8
- amino: NCOCBr | NC[O] + [CH2]Br | 86.9
- dimethylamino: CN(C)COCBr | CN(C)C[O] + [CH2]Br | 87.0
- mercapto: SCOCBr | [O]CS + [CH2]Br | 87.0
- ethyl: CCCOCBr | CCC[O] + [CH2]Br | 87.4
- acetamido: CC(=O)NCOCBr | CC(=O)NC[O] + [CH2]Br | 87.5
- aminomethyl: NCCOCBr | NCC[O] + [CH2]Br | 87.6
- carboxy: O=C(O)COCBr | [O]CC(=O)O + [CH2]Br | 88.1
- cyano: N#CCOCBr | N#CC[O] + [CH2]Br | 88.4
- 4-aminophenyl: Nc1ccc(COCBr)cc1 | Nc1ccc(C[O])cc1 + [CH2]Br | 88.6
- methoxycarbonyl: COC(=O)COCBr | COC(=O)C[O] + [CH2]Br | 88.9